Calculated acidities (isolated molecules, 298.15 K, machine-learned potential, ±0.4 kcal/mol)

O=CCON=O

ion formed: atom | deprotonation enthalpy (kcal/mol)
O=C[CH-]ON=O: C | 351.8

O=NOCCCO

O=NOCCC[O-]: O | 367.4

O=NOCS

O=NOC[S-]: S | 340.6